# Computed proton affinities (gas phase, 298.15 K, ±0.02 eV)

## CCCC(C)OC

ion formed	atom	proton affinity (eV)
CCCC(C)[OH+]C	O	8.647

## CC(=O)CC=NCS

ion formed	atom	proton affinity (eV)
CC(=O)CC=[NH+]CS	N	9.839
CC(=O)CC=NC[SH2+]	S	8.591